# Computed conformers of CN[C@@H](Oc1c(C)ccc2nnnc(C(F)(F)F)c12)c1nnno1 (isolated molecules, atoms numbered as in the SMILES, hydrogens last, ±0.004 eV)

conformer: shape | energy above the lowest (eV)
- 1: C1-N2-C3-O4 63°; N2-C3-O4-C5 159°; C3-O4-C5-C6 61°; N13-C14-C15-F16 128°; N2-C3-C20-N21 126° | 0.000
- 2: C1-N2-C3-O4 159°; N2-C3-O4-C5 -60°; C3-O4-C5-C6 -76°; N13-C14-C15-F16 110°; N2-C3-C20-N21 1° | 0.053
- 3: C1-N2-C3-O4 164°; N2-C3-O4-C5 -66°; C3-O4-C5-C6 -74°; N13-C14-C15-F16 -12°; N2-C3-C20-N21 111° | 0.066
- 4: C1-N2-C3-O4 171°; N2-C3-O4-C5 164°; C3-O4-C5-C6 64°; N13-C14-C15-F16 9°; N2-C3-C20-N21 120° | 0.135